Tautomeric equilibria, computed (gas phase, 298.15 K, ±2 kJ/mol):

{"tautomer_a": "C=C(C)CSC(=O)CS(C)=O", "tautomer_b": "C=C(C)CSC(O)=CS(C)=O", "delta_h_a_to_b_kj_per_mol": 43, "delta_g_a_to_b_kj_per_mol": 46, "b_at_equilibrium": "<1"}